# Computed bond dissociation enthalpies (isolated molecules, 298.15 K, from a machine-learned potential, ±3 kJ/mol)

## C=C(C)C1CCC=CC1C1CC1

bond	radicals formed	bond dissociation enthalpy (kJ/mol)
C-H	C=C(C)C1CCC=C[C]1C1CC1 + hydrogen atom ([H])	341.5
C-C	C=C(C)C1[CH]C=CCC1 + [CH]1CC1	347.0
C-H	C=C(C)C1C[CH]C=CC1C1CC1 + hydrogen atom ([H])	351.5
C-H	C=C(C)[C]1CCC=CC1C1CC1 + hydrogen atom ([H])	364.5
C-H	[CH2]C(=C)C1CCC=CC1C1CC1 + hydrogen atom ([H])	368.4
C-C	C=[C]C + [CH]1CCC=CC1C1CC1	406.4
C-C	C=[C]C1CCC=CC1C1CC1 + methyl radical ([CH3])	412.7
C-H	C=C(C)C1[CH]CC=CC1C1CC1 + hydrogen atom ([H])	413.8
C-H	C=C(C)C1CCC=CC1[C]1CC1 + hydrogen atom ([H])	446.3
C-H	C=C(C)C1CCC=CC1C1[CH]C1 + hydrogen atom ([H])	454.0
C-H	C=C(C)C1CCC=[C]C1C1CC1 + hydrogen atom ([H])	457.2
C-H	C=C(C)C1CC[C]=CC1C1CC1 + hydrogen atom ([H])	457.3
C-H	[CH]=C(C)C1CCC=CC1C1CC1 + hydrogen atom ([H])	469.1

## CC(C)(C)OC(=O)Cc1ocnc1CC(=O)c1cocn1

bond	radicals formed	bond dissociation enthalpy (kJ/mol)
C-C	CC(C)(C)O[C]=O + [CH2]c1ocnc1CC(=O)c1cocn1	320.5
C-C	[CH2]c1ncoc1CC(=O)OC(C)(C)C + O=[C]c1cocn1	322.6
C-H	CC(C)(C)OC(=O)Cc1ocnc1[CH]C(=O)c1cocn1 + hydrogen atom ([H])	343.7
C-H	CC(C)(C)OC(=O)[CH]c1ocnc1CC(=O)c1cocn1 + hydrogen atom ([H])	353.1
C-O	tert-butyl radical (C[C](C)C) + [O]C(=O)Cc1ocnc1CC(=O)c1cocn1	375.7
C-C	methyl radical ([CH3]) + C[C](C)OC(=O)Cc1ocnc1CC(=O)c1cocn1	376.5
C-O	CC(C)(C)[O] + O=[C]Cc1ocnc1CC(=O)c1cocn1	419.1
C-H	[CH2]C(C)(C)OC(=O)Cc1ocnc1CC(=O)c1cocn1 + hydrogen atom ([H])	424.9
C-C	CC(C)(C)OC(=O)Cc1ocnc1C[C]=O + [c]1cocn1	441.4
C-C	CC(C)(C)OC(=O)Cc1[c]nco1 + [CH2]C(=O)c1cocn1	442.3
C-C	[CH2]C(=O)OC(C)(C)C + O=C(Cc1[c]ocn1)c1cocn1	461.2
C-H	CC(C)(C)OC(=O)Cc1ocnc1CC(=O)c1co[c]n1 + hydrogen atom ([H])	495.5
C-H	CC(C)(C)OC(=O)Cc1o[c]nc1CC(=O)c1cocn1 + hydrogen atom ([H])	496.5
C-H	CC(C)(C)OC(=O)Cc1ocnc1CC(=O)c1[c]ocn1 + hydrogen atom ([H])	511.1